# Reaction enthalpies from bond strengths, calculated (gas phase, 298.15 K, bond dissociation enthalpies in kJ/mol, ±2 kJ/mol)

BrCCc1cccs1 + F → FCCBr + c1ccsc1
Broken: C-C in BrCCc1cccs1 442.1, F-H in F 570.3
Formed: C-F in FCCBr 455.6, C-H in c1ccsc1 493.2
ΔH = 1012.4 - 948.8 = 63.6 kJ/mol

C#CCCC#N + CCl → CCCC#N + C#CCl
Broken: C-C in C#CCCC#N 524.0, C-Cl in CCl 349.7
Formed: C-C in CCCC#N 381.9, C-Cl in C#CCl 458.6
ΔH = 873.7 - 840.5 = 33.2 kJ/mol